Conformers, calculated (isolated molecules, atoms numbered as in the SMILES, hydrogens last, ±0.004 eV)

C[C@@]12CC[C@@H](CN)S[C@@H]1[C@H](F)C[C@@H]2NN:

conformer	shape	relative energy (eV)
1	C4-C5-C6-N7 -65°; C5-C6-N7-H26 61°; C12-C13-N14-N15 70°; C13-N14-N15-H34 -86°; C1 on C2 axial; C13 on C2 equatorial; C6 on C5 equatorial; C10 on C9 axial	0.000
2	C4-C5-C6-N7 -66°; C5-C6-N7-H26 -71°; C12-C13-N14-N15 67°; C13-N14-N15-H34 86°; C1 on C2 axial; C13 on C2 equatorial; C6 on C5 equatorial; C10 on C9 axial	0.023
3	C4-C5-C6-N7 -66°; C5-C6-N7-H26 -72°; C12-C13-N14-N15 166°; C13-N14-N15-H34 158°; C1 on C2 axial; C13 on C2 equatorial; C6 on C5 equatorial; C10 on C9 axial	0.034
4	C4-C5-C6-N7 -66°; C5-C6-N7-H26 61°; C12-C13-N14-N15 -40°; C13-N14-N15-H34 95°; C1 on C2 axial; C13 on C2 equatorial; C6 on C5 equatorial; C10 on C9 axial	0.077
5	C4-C5-C6-N7 -64°; C5-C6-N7-H26 -165°; C12-C13-N14-N15 158°; C13-N14-N15-H34 -171°; C1 on C2 axial; C13 on C2 equatorial; C6 on C5 equatorial; C10 on C9 axial	0.157

C[C@@]12CC[C@@H](CN)S[C@H]1[C@@H](F)C[C@H]2NN:

conformer	shape	relative energy (eV)
1	C4-C5-C6-N7 -176°; C5-C6-N7-H26 57°; C12-C13-N14-N15 -65°; C13-N14-N15-H34 -155°; C1 on C2 axial; C13 on C2 equatorial; C6 on C5 equatorial; C10 on C9 equatorial	0.000
2	C4-C5-C6-N7 57°; C5-C6-N7-H26 63°; C12-C13-N14-N15 -72°; C13-N14-N15-H34 -30°; C1 on C2 axial; C13 on C2 equatorial; C6 on C5 equatorial; C10 on C9 equatorial	0.028
3	C4-C5-C6-N7 -66°; C5-C6-N7-H26 167°; C12-C13-N14-N15 -72°; C13-N14-N15-H34 87°; C1 on C2 axial; C13 on C2 equatorial; C6 on C5 equatorial; C10 on C9 equatorial	0.030
4	C4-C5-C6-N7 -169°; C5-C6-N7-H26 -178°; C12-C13-N14-N15 -68°; C13-N14-N15-H34 157°; C1 on C2 axial; C13 on C2 equatorial; C6 on C5 equatorial; C10 on C9 equatorial	0.033
5	C4-C5-C6-N7 -65°; C5-C6-N7-H26 167°; C12-C13-N14-N15 -68°; C13-N14-N15-H34 -85°; C1 on C2 axial; C13 on C2 equatorial; C6 on C5 equatorial; C10 on C9 equatorial	0.050

C[C@@]12CC[C@@H](CN)S[C@H]1[C@H](F)C[C@H]2NN:

conformer	shape	relative energy (eV)
1	C4-C5-C6-N7 -169°; C5-C6-N7-H26 -60°; C12-C13-N14-N15 -67°; C13-N14-N15-H34 158°; C1 on C2 axial; C13 on C2 equatorial; C6 on C5 equatorial; C10 on C9 equatorial	0.000
2	C4-C5-C6-N7 -67°; C5-C6-N7-H26 -75°; C12-C13-N14-N15 -168°; C13-N14-N15-H34 -158°; C1 on C2 axial; C13 on C2 equatorial; C6 on C5 equatorial; C10 on C9 equatorial	0.007
3	C4-C5-C6-N7 -64°; C5-C6-N7-H26 61°; C12-C13-N14-N15 -67°; C13-N14-N15-H34 -155°; C1 on C2 axial; C13 on C2 equatorial; C6 on C5 equatorial; C10 on C9 equatorial	0.011
4	C4-C5-C6-N7 176°; C5-C6-N7-H26 -179°; C12-C13-N14-N15 -72°; C13-N14-N15-H34 -31°; C1 on C2 axial; C13 on C2 equatorial; C6 on C5 equatorial; C10 on C9 equatorial	0.033
5	C4-C5-C6-N7 -175°; C5-C6-N7-H26 57°; C12-C13-N14-N15 38°; C13-N14-N15-H34 -96°; C1 on C2 axial; C13 on C2 equatorial; C6 on C5 equatorial; C10 on C9 equatorial	0.046

NCS[C@@]1(S)NCS[C@@H](B(O)O)[C@@H]1Cc1nnsn1:

conformer	shape	relative energy (eV)
1	H20-N1-C2-S3 -57°; N1-C2-S3-C4 -98°; C2-S3-C4-S5 178°; S3-C4-S5-H24 50°; S8-C9-B10-O11 40°; S3 on C4 equatorial; S5 on C4 axial; B10 on C9 equatorial; C14 on C13 equatorial	0.000
2	H20-N1-C2-S3 88°; N1-C2-S3-C4 -81°; C2-S3-C4-S5 -68°; S3-C4-S5-H24 170°; S8-C9-B10-O11 -9°; S3 on C4 axial; S5 on C4 equatorial; B10 on C9 axial; C14 on C13 axial	0.058
3	H20-N1-C2-S3 64°; N1-C2-S3-C4 165°; C2-S3-C4-S5 176°; S3-C4-S5-H24 48°; S8-C9-B10-O11 62°; S3 on C4 equatorial; S5 on C4 axial; B10 on C9 equatorial; C14 on C13 equatorial	0.067
4	H20-N1-C2-S3 -62°; N1-C2-S3-C4 -169°; C2-S3-C4-S5 -53°; S3-C4-S5-H24 81°; S8-C9-B10-O11 -49°; S3 on C4 equatorial; S5 on C4 axial; B10 on C9 equatorial; C14 on C13 equatorial	0.095

NCS[C@@]1(S)NCS[C@@H](B(O)O)[C@H]1Cc1nnsn1:

conformer	shape	relative energy (eV)
1	H20-N1-C2-S3 -156°; N1-C2-S3-C4 -92°; C2-S3-C4-S5 52°; S3-C4-S5-H24 44°; S8-C9-B10-O11 140°; S3 on C4 equatorial; S5 on C4 axial; B10 on C9 equatorial; C14 on C13 axial; hydrogen bond O11-H···N16 2.01 Å	0.000
2	H20-N1-C2-S3 66°; N1-C2-S3-C4 151°; C2-S3-C4-S5 -159°; S3-C4-S5-H24 -50°; S8-C9-B10-O11 -41°; S3 on C4 equatorial; S5 on C4 axial; B10 on C9 equatorial; C14 on C13 axial; hydrogen bond O12-H···N16 2.01 Å	0.020
3	H20-N1-C2-S3 90°; N1-C2-S3-C4 75°; C2-S3-C4-S5 -168°; S3-C4-S5-H24 -100°; S8-C9-B10-O11 -146°; hydrogen bond O11-H···N16 2.04 Å	0.218
4	H20-N1-C2-S3 -160°; N1-C2-S3-C4 -94°; C2-S3-C4-S5 52°; S3-C4-S5-H24 46°; S8-C9-B10-O11 25°; S3 on C4 equatorial; S5 on C4 axial; B10 on C9 equatorial; C14 on C13 axial	0.231
5	H20-N1-C2-S3 158°; N1-C2-S3-C4 148°; C2-S3-C4-S5 64°; S3-C4-S5-H24 -169°; S8-C9-B10-O11 3°; S3 on C4 equatorial; S5 on C4 axial; B10 on C9 equatorial; C14 on C13 axial	0.303

NCS[C@@]1(S)NCS[C@H](B(O)O)[C@@H]1Cc1nnsn1:

conformer	shape	relative energy (eV)
1	H20-N1-C2-S3 -58°; N1-C2-S3-C4 -78°; C2-S3-C4-S5 -53°; S3-C4-S5-H24 -71°; S8-C9-B10-O11 9°; S3 on C4 equatorial; S5 on C4 axial; B10 on C9 axial; C14 on C13 equatorial	0.000
2	H20-N1-C2-S3 72°; N1-C2-S3-C4 87°; C2-S3-C4-S5 70°; S3-C4-S5-H24 57°; S8-C9-B10-O11 -141°; S3 on C4 axial; S5 on C4 equatorial; B10 on C9 equatorial; C14 on C13 axial	0.113
3	H20-N1-C2-S3 -64°; N1-C2-S3-C4 92°; C2-S3-C4-S5 -57°; S3-C4-S5-H24 169°; S8-C9-B10-O11 -34°; hydrogen bond O12-H···N19 2.12 Å	0.120
4	H20-N1-C2-S3 164°; N1-C2-S3-C4 -94°; C2-S3-C4-S5 -67°; S3-C4-S5-H24 -62°; S8-C9-B10-O11 41°; S3 on C4 axial; S5 on C4 equatorial; B10 on C9 equatorial; C14 on C13 axial; hydrogen bond O12-H···N19 2.09 Å	0.187
5	H20-N1-C2-S3 -85°; N1-C2-S3-C4 95°; C2-S3-C4-S5 70°; S3-C4-S5-H24 55°; S8-C9-B10-O11 -176°; S3 on C4 axial; S5 on C4 equatorial; B10 on C9 equatorial; C14 on C13 axial	0.356